Calculated electron affinities of radicals (gas phase, 298.15 K, ±2 kJ/mol)

{"radical": "CN(C)c1nnc([N]CCC2(C)CCOC2)o1", "anion": "CN(C)c1nnc([N-]CCC2(C)CCOC2)o1", "electron_affinity_kj_per_mol": 203}
{"radical": "CN(C)C1=NN=C[N]1", "anion": "CN(C)c1nnc[n-]1", "electron_affinity_kj_per_mol": 234}